Enthalpies of isomers (computed, isolated molecules, 298.15 K)

C7H11BrO (±0.008 eV):

isomer,ΔH relative to the lowest isomer listed (eV)
CC(=O)[C@@H]1CC[C@H](Br)C1,0.060
CC(=O)[C@@H]1CC[C@@H](Br)C1,0.000

C11H11N5O4 (±0.04 eV):

isomer,ΔH relative to the lowest isomer listed (eV)
COC(=O)c1ccccc1C(=O)N[C@@H](N)c1nnno1,0.000
O=C[C@@H](Cc1oncc1NO)C(=O)Nc1cncnc1,1.787
CCOc1cncc(Oc2cnc(N)c([N+](=O)[O-])n2)c1,1.974
COC(=O)n1nc2c(n1)[C@@H](N)[C@H](C(=O)c1ccc[nH]1)O2,0.402
CCOc1c(C)nc(C=O)c(C(=O)n2ncnn2)c1O,0.483
COC(=O)c1cnnnc1[C@@H](NO)Oc1ccncc1,2.444

C4H8O4 (±0.008 eV):

isomer,ΔH relative to the lowest isomer listed (eV)
CO[C@@H](O)[C@H](O)C=O,0.024
CO[C@@H](O)[C@@H](O)C=O,0.000

C5H5F2NO (±0.008 eV):

isomer,ΔH relative to the lowest isomer listed (eV)
C#C/C(CC(F)F)=N/O,0.016
C#C/C(CC(F)F)=N\O,0.000

C6H8F2OSi (±0.009 eV):

isomer,ΔH relative to the lowest isomer listed (eV)
C=C/C=C(\C(=O)[SiH3])C(F)F,0.027
C=C/C=C(/C(=O)[SiH3])C(F)F,0.000

C18H27NO2 (±0.013 eV):

isomer,ΔH relative to the lowest isomer listed (eV)
Cc1ccccc1/N=C/[C@@H]1[C@H](CCO)COC[C@H]1C(C)C,0.085
Cc1ccccc1/N=C/[C@@H]1[C@@H](CCO)COC[C@@H]1C(C)C,0.138
Cc1ccccc1/N=C/[C@@H]1[C@@H](CCO)COC[C@H]1C(C)C,0.038
Cc1ccccc1/N=C/[C@@H]1[C@H](CCO)COC[C@@H]1C(C)C,0.000